Conformers of C#Cc1c(Oc2ncccn2)ccc(OC)c1S(C)(=O)=O, computed (isolated molecules, atoms numbered as in the SMILES, hydrogens last, from a machine-learned potential, ±0.1 kcal/mol)

| conformer | shape | relative energy (kcal/mol) |
| --- | --- | --- |
| 1 | C3-C4-O5-C6 74°; C4-O5-C6-N7 12°; C13-C14-O15-C16 75°; C14-C17-S18-C19 -65° | 0.00 |
| 2 | C3-C4-O5-C6 -75°; C4-O5-C6-N7 170°; C13-C14-O15-C16 74°; C14-C17-S18-C19 -66° | 0.09 |
| 3 | C3-C4-O5-C6 -75°; C4-O5-C6-N7 -11°; C13-C14-O15-C16 9°; C14-C17-S18-C19 -66° | 0.38 |
| 4 | C3-C4-O5-C6 -78°; C4-O5-C6-N7 173°; C13-C14-O15-C16 4°; C14-C17-S18-C19 -107° | 1.87 |